## Computed vibrations (gas phase, harmonic)

### C#C[C@@H]1CC[C@H](OC)[C@@H](OC)C1, C10H16O2

Harmonic vibrations (cm^-1): 45, 50, 75, 124, 132, 167, 174, 209, 236, 264, 309, 334, 368, 421, 466, 494, 500, 508, 588, 642, 645, 718, 800, 849, 876, 924, 955, 966, 995, 1057, 1070, 1094, 1111, 1141, 1147, 1168, 1174, 1186, 1188, 1217, 1236, 1244, 1282, 1302, 1331, 1345, 1362, 1373, 1390, 1399, 1400, 1421, 1475, 1480, 1482, 1486, 1500, 1503, 1507, 1517, 1519, 2169, 2990, 3000, 3002, 3014, 3034, 3053, 3054, 3056, 3059, 3065, 3098, 3102, 3107, 3138, 3138, 3463
Zero-point energy: 153.7 kcal/mol
Entropy at 298.15 K (vibrations below 60 cm^-1 counted as 60): 469.8 J/(mol K)
Rotational constants (GHz): 1.130, 0.724, 0.552

### C#C[C@@H]1CC[C@H](OC)[C@H](OC)C1, C10H16O2

Harmonic vibrations (cm^-1): 47, 67, 79, 119, 125, 174, 185, 209, 224, 285, 318, 345, 351, 386, 443, 455, 506, 535, 590, 644, 647, 688, 801, 857, 908, 938, 948, 965, 999, 1061, 1073, 1086, 1123, 1129, 1152, 1174, 1182, 1188, 1190, 1219, 1228, 1251, 1272, 1300, 1328, 1341, 1358, 1376, 1386, 1389, 1406, 1419, 1479, 1483, 1485, 1488, 1496, 1502, 1503, 1520, 1526, 2170, 2952, 3002, 3007, 3008, 3012, 3037, 3058, 3059, 3069, 3098, 3100, 3108, 3114, 3138, 3142, 3464
Zero-point energy: 153.7 kcal/mol
Entropy at 298.15 K (vibrations below 60 cm^-1 counted as 60): 469.2 J/(mol K)
Rotational constants (GHz): 1.247, 0.677, 0.527

### CN(C)CNS(=O)(=O)c1cccc(C(C)(C)C)c1, C13H22N2O2S

Harmonic vibrations (cm^-1): 22, 28, 28, 44, 97, 114, 122, 129, 193, 206, 233, 244, 245, 257, 265, 277, 316, 327, 337, 339, 348, 372, 388, 405, 426, 445, 457, 488, 497, 535, 543, 597, 619, 637, 689, 714, 782, 814, 843, 854, 888, 930, 942, 948, 957, 963, 1003, 1005, 1016, 1038, 1047, 1055, 1074, 1088, 1108, 1122, 1126, 1153, 1192, 1192, 1203, 1226, 1245, 1246, 1304, 1317, 1330, 1344, 1365, 1398, 1401, 1403, 1409, 1431, 1442, 1446, 1452, 1468, 1484, 1487, 1488, 1490, 1493, 1501, 1507, 1512, 1514, 1518, 1528, 1529, 1622, 1643, 2969, 2995, 3029, 3030, 3034, 3058, 3073, 3087, 3105, 3107, 3110, 3113, 3115, 3117, 3120, 3125, 3132, 3182, 3197, 3211, 3223, 3593
Zero-point energy: 215.3 kcal/mol
Entropy at 298.15 K (vibrations below 60 cm^-1 counted as 60): 588.5 J/(mol K)
Rotational constants (GHz): 0.597, 0.224, 0.195

### O=C(CCl)OC(=O)Cc1ccco1, C8H7ClO4

Harmonic vibrations (cm^-1): 23, 46, 68, 74, 93, 110, 152, 243, 290, 307, 341, 428, 508, 539, 611, 622, 662, 705, 757, 782, 796, 838, 843, 888, 900, 918, 944, 953, 981, 1034, 1102, 1120, 1167, 1180, 1209, 1217, 1246, 1295, 1334, 1344, 1426, 1452, 1455, 1547, 1644, 1837, 1867, 3090, 3090, 3146, 3151, 3259, 3270, 3294
Zero-point energy: 88.9 kcal/mol
Entropy at 298.15 K (vibrations below 60 cm^-1 counted as 60): 468.1 J/(mol K)
Rotational constants (GHz): 0.882, 0.607, 0.417